Reaction enthalpies from bond strengths, calculated (gas phase, 298.15 K, bond dissociation enthalpies in kcal/mol, from a machine-learned potential, ±0.6 kcal/mol):

Cc1ccc(CC(=O)C(=O)CC=O)cc1 + Cl → O=CCl + CC(=O)C(=O)Cc1ccc(C)cc1
Broken: C-C in Cc1ccc(CC(=O)C(=O)CC=O)cc1 74.7, Cl-H in Cl 103.0
Formed: C-Cl in O=CCl 82.9, C-H in CC(=O)C(=O)Cc1ccc(C)cc1 95.2
ΔH = 177.7 - 178.1 = -0.4 kcal/mol

Nc1ccc(C2CCC(C3CCC3)C2=O)cc1 + F → FC1CCC1 + Nc1ccc(C2CCCC2=O)cc1
Broken: C-C in Nc1ccc(C2CCC(C3CCC3)C2=O)cc1 82.1, F-H in F 136.3
Formed: C-F in FC1CCC1 116.7, C-H in Nc1ccc(C2CCCC2=O)cc1 91.3
ΔH = 218.4 - 208.0 = 10.4 kcal/mol